Calculated proton affinities of CC1CC(=O)N(CN)C1 (gas phase, 298.15 K, ±0.5 kcal/mol):

| ion formed | atom | proton affinity (kcal/mol) |
| --- | --- | --- |
| CC1CC(=[OH+])N(CN)C1 | O | 225.3 |
| CC1CC(=O)N(C[NH3+])C1 | N | 223.1 |